## Bond lengths and angles (computed, isolated molecules, atoms numbered as in the SMILES, hydrogens last)

### C#CCOC(=O)OCP(C)C

bond: length (Å)
- C1#C2: 1.204
- C2-C3: 1.460
- C3-O4: 1.433
- O4-C5: 1.340
- C5=O6: 1.202
- C5-O7: 1.329
- O7-C8: 1.443
- C8-P9: 1.845
- P9-C10: 1.835
- P9-C11: 1.834

angle: value (degrees)
- C1-C2-C3: 179.4
- C2-C3-O4: 111.6
- C3-O4-C5: 114.2
- O4-C5-O6: 125.6
- O4-C5-O7: 107.3
- O6-C5-O7: 127.1
- C5-O7-C8: 115.6
- O7-C8-P9: 114.3
- C8-P9-C10: 99.2
- C8-P9-C11: 100.0
- C10-P9-C11: 99.6

### NC(=O)/C=C/C=C\C=C/CC(=O)O

bond: length (Å)
- N1-C2: 1.362
- C2=O3: 1.218
- C2-C4: 1.484
- C4=C5: 1.342
- C5-C6: 1.444
- C6=C7: 1.352
- C7-C8: 1.448
- C8=C9: 1.343
- C9-C10: 1.496
- C10-C11: 1.506
- C11=O12: 1.201
- C11-O13: 1.349

angle: value (degrees)
- N1-C2-O3: 122.1
- N1-C2-C4: 114.6
- O3-C2-C4: 123.2
- C2-C4-C5: 120.2
- C4-C5-C6: 123.2
- C5-C6-C7: 125.6
- C6-C7-C8: 125.7
- C7-C8-C9: 125.0
- C8-C9-C10: 125.5
- C9-C10-C11: 112.5
- C10-C11-O12: 126.3
- C10-C11-O13: 111.0
- O12-C11-O13: 122.7